Electron affinities of radicals, calculated (gas phase, 298.15 K, ±0.5 kcal/mol)

radical,anion,electron affinity (kcal/mol)
COCC(=O)C=C([O])S(C)(=O)=O,COCC(=O)C=C([O-])S(C)(=O)=O,90.4
[CH2]S(=O)(=O)C(O)=CC(=O)COC,[CH2-]S(=O)(=O)C(O)=CC(=O)COC,64.4